Geometry and vibrations, calculated (isolated molecules, Å, at the energy minimum)

C#CC/N=C(\Cc1ccco1)OC, C10H11NO2

24
C10H11NO2
C -0.4516 -0.0270 -1.5342
H 1.8452 -1.6577 2.0438
C -1.7544 -1.0687 -3.0200
C 3.8068 0.7408 1.2543
C -0.1041 0.5792 0.8490
H -1.9775 -0.0172 2.6123
C 1.6762 -0.8692 1.3131
H 0.0443 1.8816 -0.8114
N 0.4642 -0.1553 1.7109
H -2.4921 -1.2798 -3.7730
C -1.4477 0.1990 -2.4254
H 1.5634 -1.3532 0.3403
H -1.9085 1.1493 -2.6276
H -2.6319 1.6456 2.5351
C -1.7392 1.0339 2.4671
C 2.8528 0.0045 1.2860
H 4.6506 1.3847 1.2358
H -1.0057 1.3316 3.2124
H -0.7760 -3.0216 -2.5577
C -0.9219 -1.9644 -2.4413
O -0.1163 -1.3497 -1.5307
H 1.3639 0.7171 -0.7053
O -1.2300 1.2502 1.1517
C 0.2895 0.8464 -0.5854

Harmonic vibrations (cm^-1): 27, 42, 58, 76, 97, 168, 199, 223, 244, 289, 304, 319, 372, 449, 536, 594, 609, 639, 642, 660, 696, 744, 789, 813, 851, 878, 898, 911, 940, 958, 1021, 1028, 1056, 1098, 1108, 1170, 1185, 1188, 1227, 1244, 1264, 1280, 1335, 1354, 1367, 1424, 1475, 1480, 1490, 1509, 1517, 1551, 1645, 1729, 2172, 3045, 3059, 3081, 3098, 3138, 3138, 3171, 3260, 3271, 3295, 3462
Zero-point energy: 502 kJ/mol
Entropy at 298.15 K (vibrations below 60 cm^-1 counted as 60): 474.4 J/(mol K)
Rotational constants (GHz): 1.094, 0.563, 0.434

C#CC/N=C(/Cc1cccs1)OC, C10H11NOS

24
C10H11NOS
H 1.5872 -0.3256 0.0871
H -2.5364 -1.0393 -1.5853
H 1.4449 -3.9108 1.0608
C 1.5625 0.4951 -0.6159
H -0.8275 -1.4532 3.6182
C 0.0027 -2.4089 1.9565
H 2.7837 2.1808 -3.2577
H -0.2350 2.2107 1.2467
H -1.2780 0.2012 -1.7591
H 3.3359 0.0278 -1.8594
H -1.9363 -1.6863 2.2630
N -0.5729 -0.0645 2.1032
H -2.8477 0.6084 -1.0118
C 0.6042 1.4693 -0.5819
C -0.5344 1.6098 0.3909
S 0.8465 2.6172 -1.8398
C -0.9323 0.2654 0.9314
C 2.5034 0.6864 -1.6668
O -1.6037 -0.6010 0.1367
C -2.0876 -0.1633 -1.1298
C 0.7732 -3.2031 1.4784
C 2.2393 1.7988 -2.4113
H -1.3793 2.1058 -0.0882
C -0.9124 -1.4208 2.5342

Harmonic vibrations (cm^-1): 32, 41, 48, 70, 108, 126, 201, 221, 227, 254, 294, 324, 357, 422, 480, 524, 567, 576, 633, 658, 665, 677, 708, 758, 781, 822, 857, 868, 919, 933, 951, 1011, 1053, 1070, 1096, 1130, 1146, 1179, 1184, 1223, 1272, 1280, 1304, 1348, 1368, 1399, 1478, 1482, 1485, 1496, 1514, 1516, 1579, 1727, 2173, 3042, 3044, 3064, 3105, 3118, 3123, 3163, 3202, 3223, 3256, 3464
Zero-point energy: 493 kJ/mol
Entropy at 298.15 K (vibrations below 60 cm^-1 counted as 60): 484.7 J/(mol K)
Rotational constants (GHz): 1.242, 0.444, 0.387

C=C(C)C/C(=N/CBr)OC, C7H12BrNO

22
C7H12BrNO
C 0.4504 -0.7615 1.9920
C 0.5698 0.3136 -0.7880
Br 1.6743 3.1322 0.6844
N 1.7886 0.6825 -0.7165
O -0.4037 1.2147 -1.0250
H 1.4744 2.5292 -1.7122
H -1.8432 0.1737 -2.1089
H 0.0237 -1.0487 2.9502
C 2.0667 2.0678 -0.9268
C -1.4485 -2.0616 1.0475
C 0.2208 -1.1252 -0.5291
H 1.4890 -1.0920 1.9497
H -1.8231 -2.2590 2.0423
H 1.1603 -1.6680 -0.6249
H -2.3313 1.6869 -1.3232
H -2.0033 -2.4727 0.2144
H -2.1040 0.2212 -0.3446
C -1.7502 0.7785 -1.2077
H -0.4740 -1.5056 -1.2774
H 3.1266 2.2141 -1.0854
H 0.4736 0.3278 1.9294
C -0.3369 -1.3479 0.8599

Harmonic vibrations (cm^-1): 35, 48, 58, 102, 104, 165, 193, 204, 252, 308, 320, 387, 414, 472, 484, 591, 664, 703, 720, 836, 843, 916, 928, 953, 990, 1042, 1068, 1095, 1124, 1176, 1182, 1220, 1245, 1275, 1293, 1320, 1354, 1423, 1451, 1471, 1488, 1490, 1497, 1503, 1513, 1518, 1697, 1709, 3034, 3049, 3064, 3094, 3096, 3118, 3133, 3136, 3140, 3168, 3184, 3230
Zero-point energy: 480 kJ/mol
Entropy at 298.15 K (vibrations below 60 cm^-1 counted as 60): 463.0 J/(mol K)
Rotational constants (GHz): 1.552, 0.505, 0.459

C=C(C)C/C(=N\CC#N)OC, C8H12N2O

23
C8H12N2O
C -0.2974 -1.4294 -1.6141
C -1.6523 -1.9898 -1.5071
H 2.2227 -1.5725 2.8433
C 1.8307 -1.6851 1.8387
H -1.8658 -0.0302 0.1148
H 0.2402 -2.0048 -2.3642
H -2.1229 1.6344 -1.5038
H -0.3883 -0.4049 -1.9811
C 0.1090 -0.7137 0.5710
H 1.4564 -2.6924 1.6769
H 2.5966 -1.4721 1.0965
H 0.9975 3.1357 -0.2273
H 0.7057 2.4640 1.3859
H -1.1673 0.6014 1.6070
N -2.7247 -2.4101 -1.4034
C -0.9533 0.3558 0.5667
H 1.6196 1.5398 0.2117
C 0.7774 2.2246 0.3239
C -1.2050 2.1015 -1.1722
H -0.8896 3.0024 -1.6802
C -0.4939 1.5964 -0.1625
O 0.7666 -0.7366 1.7403
N 0.4383 -1.5143 -0.3609

Harmonic vibrations (cm^-1): 28, 45, 79, 102, 121, 190, 195, 217, 241, 285, 306, 347, 372, 408, 463, 474, 554, 654, 699, 738, 846, 857, 919, 924, 938, 993, 1021, 1029, 1066, 1081, 1107, 1185, 1198, 1228, 1270, 1306, 1318, 1365, 1370, 1420, 1453, 1478, 1485, 1491, 1493, 1499, 1502, 1508, 1704, 1716, 2291, 3033, 3049, 3060, 3063, 3094, 3113, 3120, 3132, 3141, 3141, 3175, 3231
Zero-point energy: 502 kJ/mol
Entropy at 298.15 K (vibrations below 60 cm^-1 counted as 60): 458.5 J/(mol K)
Rotational constants (GHz): 1.160, 0.985, 0.615

C=C(C)C/C(=N\CCC#N)OC, C9H14N2O

26
C9H14N2O
H 1.9592 -1.7930 2.2605
C 0.1238 -1.6001 1.1710
C 0.6006 2.9292 0.0117
H 0.8638 3.5784 0.8460
H -1.8585 -0.8887 0.9842
H 1.5251 -3.2133 1.3281
C 0.6927 -0.9448 -0.0636
H -1.1266 2.1777 1.0108
C -1.1488 -1.4771 1.5494
H -1.9152 -0.9239 -3.5434
N -0.7480 1.0185 -0.6545
H 1.5313 -0.3049 0.2192
C 1.8323 2.4430 -0.6101
C -0.2993 -0.1509 -0.8664
H 1.1053 -1.7153 -0.7158
H 0.0482 3.5154 -0.7213
O -0.7298 -0.8605 -1.9243
H -1.2759 0.7039 -3.1707
H -1.5085 -1.9742 2.4393
H 0.2924 1.1580 1.2093
H -2.5836 0.0328 -2.1881
C 1.1171 -2.4123 1.9466
C -0.2655 1.7606 0.4887
H 0.6630 -2.8541 2.8305
C -1.6895 -0.2127 -2.7567
N 2.7948 2.0082 -1.0805

Harmonic vibrations (cm^-1): 39, 48, 54, 63, 109, 152, 176, 188, 208, 228, 265, 322, 351, 373, 417, 421, 462, 480, 583, 610, 697, 701, 832, 852, 870, 909, 919, 953, 987, 1018, 1030, 1054, 1078, 1091, 1123, 1185, 1216, 1227, 1239, 1254, 1273, 1333, 1359, 1381, 1396, 1416, 1453, 1470, 1474, 1486, 1489, 1491, 1502, 1508, 1525, 1708, 1726, 2296, 3030, 3036, 3051, 3057, 3068, 3089, 3090, 3094, 3122, 3131, 3136, 3146, 3171, 3234
Zero-point energy: 577 kJ/mol
Entropy at 298.15 K (vibrations below 60 cm^-1 counted as 60): 487.1 J/(mol K)
Rotational constants (GHz): 1.002, 0.699, 0.539

C=C(C)C/C(=N\CCOC)OC, C9H17NO2

29
C9H17NO2
C -1.5962 2.9753 -0.3950
H -2.5879 -3.4986 0.1260
H 0.9363 0.5689 2.4278
C -0.7539 0.7928 -0.2063
C 3.5901 0.1683 -1.1090
C -2.3653 -1.1345 1.2100
H -2.2362 -0.1416 1.6186
H 3.0243 -0.0793 1.4519
C -0.8831 -0.6053 -0.7397
H -2.9965 -1.8224 1.7554
H 2.5934 1.5250 0.8132
C -1.7751 -1.5092 0.0746
C -1.9429 -2.8846 -0.4985
O 2.3432 -0.0511 -0.4939
H 4.3982 -0.3131 -0.5492
C 2.3125 0.4657 0.8197
N 0.0009 1.2318 0.7122
H 3.5422 -0.2606 -2.1058
H 0.6079 -0.7337 1.2907
H 3.8075 1.2376 -1.1867
H -0.9755 -3.3815 -0.5941
H -1.2816 -0.5395 -1.7532
O -1.6092 1.6229 -0.8406
H -0.6116 3.4151 -0.5372
H -2.3744 -2.8335 -1.4997
H -1.8516 3.0333 0.6610
H 0.1107 -1.0485 -0.8199
C 0.9117 0.3137 1.3676
H -2.3379 3.4862 -0.9997

Harmonic vibrations (cm^-1): 41, 50, 55, 66, 97, 111, 167, 190, 198, 215, 231, 254, 279, 324, 362, 386, 420, 460, 480, 562, 614, 699, 699, 839, 869, 877, 916, 932, 971, 988, 1030, 1056, 1056, 1086, 1120, 1133, 1174, 1185, 1190, 1215, 1226, 1230, 1257, 1268, 1304, 1333, 1380, 1392, 1414, 1421, 1452, 1474, 1480, 1484, 1489, 1489, 1500, 1501, 1508, 1509, 1518, 1522, 1708, 1734, 2982, 2995, 3022, 3027, 3037, 3051, 3054, 3054, 3081, 3087, 3097, 3128, 3130, 3137, 3143, 3165, 3232
Zero-point energy: 668 kJ/mol
Entropy at 298.15 K (vibrations below 60 cm^-1 counted as 60): 503.6 J/(mol K)
Rotational constants (GHz): 0.996, 0.630, 0.478